Enthalpies of isomers of C13H14F2N4O2, calculated (gas phase, 298.15 K, from a machine-learned potential, ±0.9 kcal/mol)

isomer: enthalpy above the lowest of these (kcal/mol)
- Cc1cccn1Cc1nc([C@H](O)C(N)=O)cnc1C(F)F: 0.0
- C#Cc1ncncc1[C@H](O)[C@H]1C[C@H](C(F)F)N(C(N)=O)C1: 32.1
- COc1cnnc([C@H](O)c2cccnc2CN)c1C(F)F: 48.4
- FC(F)[C@@H]1C[C@@H](/N=C/c2ccno2)[C@@H](Nc2ncco2)C1: 55.3